## Conformers of CC/C=C/[C@@H]1C[C@@H]1NC(C)=O, calculated (gas phase, atoms numbered as in the SMILES, hydrogens last, machine-learned potential, ±0.4 kJ/mol)

| conformer | shape | ΔE (kJ/mol) |
| --- | --- | --- |
| 1 | C1-C2-C3-C4 -118°; C3-C4-C5-C6 -154°; C6-C7-N8-C9 79°; C7-N8-C9-C10 175° | 0.0 |
| 2 | C1-C2-C3-C4 -117°; C3-C4-C5-C6 -154°; C6-C7-N8-C9 77°; C7-N8-C9-C10 177° | 0.0 |
| 3 | C1-C2-C3-C4 2°; C3-C4-C5-C6 -153°; C6-C7-N8-C9 76°; C7-N8-C9-C10 177° | 0.4 |
| 4 | C1-C2-C3-C4 -118°; C3-C4-C5-C6 -1°; C6-C7-N8-C9 88°; C7-N8-C9-C10 -177° | 1.8 |
| 5 | C1-C2-C3-C4 118°; C3-C4-C5-C6 145°; C6-C7-N8-C9 99°; C7-N8-C9-C10 176° | 5.6 |